# Tautomeric equilibria, computed (isolated molecules, 298.15 K, machine-learned potential, ±2 kJ/mol)

| tautomer A | tautomer B | ΔH (A to B) (kJ/mol) | ΔG (A to B) (kJ/mol) |
| --- | --- | --- | --- |
| C=C(O)NN1CCOC(CC)C1 | CCC1CN(NC(C)=O)CCO1 | -102.1 | -106.8 |
| CCC1CN(N=C(C)O)CCO1 | CCC1CN(NC(C)=O)CCO1 | -18.0 | -21.3 |